Bond dissociation enthalpies (calculated, gas phase, 298.15 K, ±0.03 eV)

**NCCc1ccco1**

bond,radicals formed,bond dissociation enthalpy (eV)
C-C,[CH2]N + [CH2]c1ccco1,2.950
C-H,NC[CH]c1ccco1 + [H] (hydrogen atom),3.742
C-N,[NH2] (amino radical) + [CH2]Cc1ccco1,3.780
C-H,N[CH]Cc1ccco1 + [H] (hydrogen atom),4.011
N-H,[NH]CCc1ccco1 + [H] (hydrogen atom),4.360
C-C,[CH2]CN + [c]1ccco1,4.909
C-H,NCCc1cc[c]o1 + [H] (hydrogen atom),5.188
C-H,NCCc1c[c]co1 + [H] (hydrogen atom),5.192
C-H,NCCc1[c]cco1 + [H] (hydrogen atom),5.208

**NCC(O)Cc1ccc([N+](=O)[O-])cc1**

bond,radicals formed,bond dissociation enthalpy (eV)
C-C,NC[CH]O + [CH2]c1ccc([N+](=O)[O-])cc1,3.198
C-N,NCC(O)Cc1cc[c]cc1 + O=[N+][O-],3.225
C-C,[CH2]N + O=[N+]([O-])c1ccc(C[CH]O)cc1,3.577
C-N,[NH2] (amino radical) + [CH2]C(O)Cc1ccc([N+](=O)[O-])cc1,3.865
C-H,NCC(O)[CH]c1ccc([N+](=O)[O-])cc1 + [H] (hydrogen atom),3.896
C-H,NC[C](O)Cc1ccc([N+](=O)[O-])cc1 + [H] (hydrogen atom),4.035
C-H,N[CH]C(O)Cc1ccc([N+](=O)[O-])cc1 + [H] (hydrogen atom),4.043
C-O,NC[CH]Cc1ccc([N+](=O)[O-])cc1 + [OH] (hydroxyl radical),4.251
N-H,[NH]CC(O)Cc1ccc([N+](=O)[O-])cc1 + [H] (hydrogen atom),4.365
C-C,[CH2]C(O)CN + O=[N+]([O-])c1cc[c]cc1,4.563
O-H,NCC([O])Cc1ccc([N+](=O)[O-])cc1 + [H] (hydrogen atom),4.680
C-H,NCC(O)Cc1[c]cc([N+](=O)[O-])cc1 + [H] (hydrogen atom),4.902
C-H,NCC(O)Cc1c[c]c([N+](=O)[O-])cc1 + [H] (hydrogen atom),5.000

**COC(=O)c1cc(S(C)(=O)=O)nc(C(=O)OC)n1**

bond,radicals formed,bond dissociation enthalpy (eV)
C-S,COC(=O)c1c[c]nc(C(=O)OC)n1 + C[S](=O)=O,3.216
C-S,COC(=O)c1cc([S](=O)=O)nc(C(=O)OC)n1 + [CH3] (methyl radical),3.236
C-O,COC(=O)c1cc(S(C)(=O)=O)nc(C([O])=O)n1 + [CH3] (methyl radical),3.820
C-O,[CH3] (methyl radical) + COC(=O)c1nc(C([O])=O)cc(S(C)(=O)=O)n1,3.902
C-C,CO[C]=O + COC(=O)c1n[c]cc(S(C)(=O)=O)n1,4.270
C-C,COC(=O)c1cc(S(C)(=O)=O)n[c]n1 + CO[C]=O,4.288
C-H,[CH2]OC(=O)c1nc(C(=O)OC)cc(S(C)(=O)=O)n1 + [H] (hydrogen atom),4.313
C-H,[CH2]OC(=O)c1cc(S(C)(=O)=O)nc(C(=O)OC)n1 + [H] (hydrogen atom),4.333
C-O,COC(=O)c1cc(S(C)(=O)=O)nc([C]=O)n1 + C[O] (methoxy radical),4.335
C-O,C[O] (methoxy radical) + COC(=O)c1nc([C]=O)cc(S(C)(=O)=O)n1,4.410
C-H,[CH2]S(=O)(=O)c1cc(C(=O)OC)nc(C(=O)OC)n1 + [H] (hydrogen atom),4.546
C-H,COC(=O)c1[c]c(S(C)(=O)=O)nc(C(=O)OC)n1 + [H] (hydrogen atom),5.140